# Computed effects of one substituent (isolated molecules, 298.15 K, machine-learned potential, ±0.6 kcal/mol)

## Bond dissociation enthalpy

substituent  molecule                      product                               bond dissociation enthalpy (kcal/mol)
carboxy      O=C(O)c1cccc(C(=O)OCCl)c1     O=C(O)c1c[c]cc(C(=O)OCCl)c1 + [H]     112.3
cyclopropyl  O=C(OCCl)c1cccc(C2CC2)c1      O=C(OCCl)c1c[c]cc(C2CC2)c1 + [H]      112.9
phenyl       O=C(OCCl)c1cccc(-c2ccccc2)c1  O=C(OCCl)c1c[c]cc(-c2ccccc2)c1 + [H]  113.1
acetamido    CC(=O)Nc1cccc(C(=O)OCCl)c1    CC(=O)Nc1c[c]cc(C(=O)OCCl)c1 + [H]    113.1
methoxy      COc1cccc(C(=O)OCCl)c1         COc1c[c]cc(C(=O)OCCl)c1 + [H]         113.1

substituent      molecule                          product                                 bond dissociation enthalpy (kcal/mol)
amino            CC(=O)Oc1ccc2c(N)c[nH]c2c1        CC(=O)Oc1ccc2c(c1)[N]C=C2N + [H]        80.2
fluoro           CC(=O)Oc1ccc2c(F)c[nH]c2c1        CC(=O)Oc1ccc2c(c1)[N]C=C2F + [H]        87.8
ethyl            CCc1c[nH]c2cc(OC(C)=O)ccc12       CCC1=C[N]c2cc(OC(C)=O)ccc21 + [H]       89.7
aminomethyl      CC(=O)Oc1ccc2c(CN)c[nH]c2c1       CC(=O)Oc1ccc2c(c1)[N]C=C2CN + [H]       90.3
methoxycarbonyl  COC(=O)c1c[nH]c2cc(OC(C)=O)ccc12  COC(=O)C1=C[N]c2cc(OC(C)=O)ccc21 + [H]  93.6

## Deprotonation enthalpy

substituent      molecule                  product                       deprotonation enthalpy (kcal/mol)
nitro            [N-]=[N+]=CC[N+](=O)[O-]  [N-]=[N+]=C[CH-][N+](=O)[O-]  343.7
acetyl           CC(=O)CC=[N+]=[N-]        CC(=O)[CH-]C=[N+]=[N-]        351.2
methylsulfonyl   CS(=O)(=O)CC=[N+]=[N-]    CS(=O)(=O)[CH-]C=[N+]=[N-]    356.1
methoxycarbonyl  COC(=O)CC=[N+]=[N-]       COC(=O)[CH-]C=[N+]=[N-]       356.3
methylsulfinyl   CS(=O)CC=[N+]=[N-]        CS(=O)[CH-]C=[N+]=[N-]        364.2